## Bonds broken and formed, calculated (isolated molecules, 298.15 K, bond dissociation enthalpies in kcal/mol, ±0.6 kcal/mol)

C#Cc1c(Cl)cccc1CO + N → NCO + C#Cc1ccccc1Cl; broken C-C in C#Cc1c(Cl)cccc1CO 101.0, N-H in N 107.2; formed C-N in NCO 88.1, C-H in C#Cc1ccccc1Cl 114.0; ΔH 208.2 - 202.1 = 6.1 kcal/mol

CC1CCN(C(F)(F)F)C(=O)C1 + Cl → CC1(Cl)CCN(C(F)(F)F)C(=O)C1 + [H][H]; broken C-H in CC1CCN(C(F)(F)F)C(=O)C1 97.6, Cl-H in Cl 103.0; formed C-Cl in CC1(Cl)CCN(C(F)(F)F)C(=O)C1 84.7, H-H in [H][H] 104.1; ΔH 200.6 - 188.8 = 11.8 kcal/mol

NCc1cccc2ccc(CO)cc12 + [H][H] → O + Cc1ccc2cccc(CN)c2c1; broken O-C in NCc1cccc2ccc(CO)cc12 80.7, H-H in [H][H] 104.1; formed O-H in O 118.6, C-H in Cc1ccc2cccc(CN)c2c1 88.7; ΔH 184.8 - 207.3 = -22.5 kcal/mol

N#CCCCCC#N + F → N#CCF + CCCC#N; broken C-C in N#CCCCCC#N 83.5, F-H in F 136.3; formed C-F in N#CCF 98.7, C-H in CCCC#N 101.9; ΔH 219.8 - 200.6 = 19.2 kcal/mol